Bonds broken and formed, computed (isolated molecules, 298.15 K, bond dissociation enthalpies in kcal/mol, from a machine-learned potential, ±0.6 kcal/mol)

Cc1ccc(C=CC(=O)CCCl)cc1 + Cl -> ClCCl + CC(=O)C=Cc1ccc(C)cc1; broken C-C in Cc1ccc(C=CC(=O)CCCl)cc1 82.7, Cl-H in Cl 103.0; formed C-Cl in ClCCl 78.8, C-H in CC(=O)C=Cc1ccc(C)cc1 96.1; ΔH 185.7 - 174.9 = 10.8 kcal/mol

ClCc1ccnc(-c2ccc(Cl)cc2)n1 + F -> Fc1ccc(Cl)cc1 + ClCc1ccncn1; broken C-C in ClCc1ccnc(-c2ccc(Cl)cc2)n1 118.9, F-H in F 136.3; formed C-F in Fc1ccc(Cl)cc1 126.4, C-H in ClCc1ccncn1 109.1; ΔH 255.2 - 235.5 = 19.7 kcal/mol

FC(Cc1ccco1)c1ccccc1 + CCl -> C + FC(Cc1occc1Cl)c1ccccc1; broken H-C in FC(Cc1ccco1)c1ccccc1 120.3, C-Cl in CCl 83.6; formed H-C in C 104.7, C-Cl in FC(Cc1occc1Cl)c1ccccc1 102.1; ΔH 203.9 - 206.8 = -2.9 kcal/mol